## Bond dissociation enthalpy by substituent, calculated (isolated molecules, 298.15 K, ±0.5 kcal/mol)

substituent: molecule | product | bond dissociation enthalpy (kcal/mol)
- trimethylsilyl: C[Si](C)(C)C1=NCCO1 | C[Si](C)(C)C1=NC[CH]O1 + [H] | 94.7
- isopropenyl: C=C(C)C1=NCCO1 | C=C(C)C1=NC[CH]O1 + [H] | 94.9
- tert-butyl: CC(C)(C)C1=NCCO1 | CC(C)(C)C1=NC[CH]O1 + [H] | 95.0
- isopropyl: CC(C)C1=NCCO1 | CC(C)C1=NC[CH]O1 + [H] | 95.1
- ethyl: CCC1=NCCO1 | CCC1=NC[CH]O1 + [H] | 95.1
- dihydroxyboryl: OB(O)C1=NCCO1 | OB(O)C1=NC[CH]O1 + [H] | 95.1
- cyclobutyl: C1CC(C2=NCCO2)C1 | [CH]1CN=C(C2CCC2)O1 + [H] | 95.1
- silyl: [SiH3]C1=NCCO1 | [SiH3]C1=NC[CH]O1 + [H] | 95.1
- propynyl: CC#CC1=NCCO1 | CC#CC1=NC[CH]O1 + [H] | 95.1
- 4-methoxyphenyl: COc1ccc(C2=NCCO2)cc1 | COc1ccc(C2=NC[CH]O2)cc1 + [H] | 95.1
- 4-methylphenyl: Cc1ccc(C2=NCCO2)cc1 | Cc1ccc(C2=NC[CH]O2)cc1 + [H] | 95.1
- cyclopropyl: C1COC(C2CC2)=N1 | [CH]1CN=C(C2CC2)O1 + [H] | 95.2
- phenyl: c1ccc(C2=NCCO2)cc1 | [CH]1CN=C(c2ccccc2)O1 + [H] | 95.2
- vinyl: C=CC1=NCCO1 | C=CC1=NC[CH]O1 + [H] | 95.2
- methoxycarbonyl: COC(=O)C1=NCCO1 | COC(=O)C1=NC[CH]O1 + [H] | 95.3
- 2-oxopropyl: CC(=O)CC1=NCCO1 | CC(=O)CC1=NC[CH]O1 + [H] | 95.3
- 4-chlorophenyl: Clc1ccc(C2=NCCO2)cc1 | Clc1ccc(C2=NC[CH]O2)cc1 + [H] | 95.3
- ethynyl: C#CC1=NCCO1 | C#CC1=NC[CH]O1 + [H] | 95.3
- acetyl: CC(=O)C1=NCCO1 | CC(=O)C1=NC[CH]O1 + [H] | 95.3
- aminomethyl: NCC1=NCCO1 | NCC1=NC[CH]O1 + [H] | 95.4
- 2-furyl: c1coc(C2=NCCO2)c1 | [CH]1CN=C(c2ccco2)O1 + [H] | 95.4
- 4-pyridyl: c1cc(C2=NCCO2)ccn1 | [CH]1CN=C(c2ccncc2)O1 + [H] | 95.4
- 4-(trifluoromethyl)phenyl: FC(F)(F)c1ccc(C2=NCCO2)cc1 | FC(F)(F)c1ccc(C2=NC[CH]O2)cc1 + [H] | 95.4
- propargyl: C#CCC1=NCCO1 | C#CCC1=NC[CH]O1 + [H] | 95.5
- 2-hydroxyethyl: OCCC1=NCCO1 | OCCC1=NC[CH]O1 + [H] | 95.5
- methylthio: CSC1=NCCO1 | CSC1=NC[CH]O1 + [H] | 95.6
- hydroxymethyl: OCC1=NCCO1 | OCC1=NC[CH]O1 + [H] | 95.8
- methoxy: COC1=NCCO1 | COC1=NC[CH]O1 + [H] | 95.8
- difluoromethyl: FC(F)C1=NCCO1 | FC(F)C1=NC[CH]O1 + [H] | 95.9
- carboxy: O=C(O)C1=NCCO1 | O=C(O)C1=NC[CH]O1 + [H] | 96.0
- cyanomethyl: N#CCC1=NCCO1 | N#CCC1=NC[CH]O1 + [H] | 96.0
- methylsulfinyl: CS(=O)C1=NCCO1 | CS(=O)C1=NC[CH]O1 + [H] | 96.0
- chloro: ClC1=NCCO1 | ClC1=NC[CH]O1 + [H] | 96.1
- bromo: BrC1=NCCO1 | BrC1=NC[CH]O1 + [H] | 96.1
- carboxymethyl: O=C(O)CC1=NCCO1 | O=C(O)CC1=NC[CH]O1 + [H] | 96.3
- acetoxy: CC(=O)OC1=NCCO1 | CC(=O)OC1=NC[CH]O1 + [H] | 96.3
- methylsulfonyl: CS(=O)(=O)C1=NCCO1 | CS(=O)(=O)C1=NC[CH]O1 + [H] | 96.4
- fluoromethyl: FCC1=NCCO1 | FCC1=NC[CH]O1 + [H] | 96.5
- trifluoromethoxy: FC(F)(F)OC1=NCCO1 | FC(F)(F)OC1=NC[CH]O1 + [H] | 96.6
- nitro: O=[N+]([O-])C1=NCCO1 | O=[N+]([O-])C1=NC[CH]O1 + [H] | 96.6

- aminomethyl: NCC(N)NC(=O)c1ccccc1 | NCC(N)NC(=O)c1cc[c]cc1 + [H] | 112.8
- benzyl: NC(Cc1ccccc1)NC(=O)c1ccccc1 | NC(Cc1ccccc1)NC(=O)c1cc[c]cc1 + [H] | 112.8
- cyclopropyl: NC(NC(=O)c1ccccc1)C1CC1 | NC(NC(=O)c1cc[c]cc1)C1CC1 + [H] | 112.8
- dimethylamino: CN(C)C(N)NC(=O)c1ccccc1 | CN(C)C(N)NC(=O)c1cc[c]cc1 + [H] | 112.8
- amino: NC(N)NC(=O)c1ccccc1 | NC(N)NC(=O)c1cc[c]cc1 + [H] | 112.8
- carbamoyl: NC(=O)C(N)NC(=O)c1ccccc1 | NC(=O)C(N)NC(=O)c1cc[c]cc1 + [H] | 112.9
- isopropyl: CC(C)C(N)NC(=O)c1ccccc1 | CC(C)C(N)NC(=O)c1cc[c]cc1 + [H] | 112.9
- tert-butyl: CC(C)(C)C(N)NC(=O)c1ccccc1 | CC(C)(C)C(N)NC(=O)c1cc[c]cc1 + [H] | 112.9
- acetyl: CC(=O)C(N)NC(=O)c1ccccc1 | CC(=O)C(N)NC(=O)c1cc[c]cc1 + [H] | 112.9
- methoxy: COC(N)NC(=O)c1ccccc1 | COC(N)NC(=O)c1cc[c]cc1 + [H] | 112.9
- acetamido: CC(=O)NC(N)NC(=O)c1ccccc1 | CC(=O)NC(N)NC(=O)c1cc[c]cc1 + [H] | 112.9
- vinyl: C=CC(N)NC(=O)c1ccccc1 | C=CC(N)NC(=O)c1cc[c]cc1 + [H] | 112.9
- methyl: CC(N)NC(=O)c1ccccc1 | CC(N)NC(=O)c1cc[c]cc1 + [H] | 112.9
- methylthio: CSC(N)NC(=O)c1ccccc1 | CSC(N)NC(=O)c1cc[c]cc1 + [H] | 112.9
- H: NCNC(=O)c1ccccc1 | NCNC(=O)c1cc[c]cc1 + [H] | 112.9
- ethyl: CCC(N)NC(=O)c1ccccc1 | CCC(N)NC(=O)c1cc[c]cc1 + [H] | 112.9
- formyl: NC(C=O)NC(=O)c1ccccc1 | NC(C=O)NC(=O)c1cc[c]cc1 + [H] | 112.9
- acetoxy: CC(=O)OC(N)NC(=O)c1ccccc1 | CC(=O)OC(N)NC(=O)c1cc[c]cc1 + [H] | 112.9
- ethynyl: C#CC(N)NC(=O)c1ccccc1 | C#CC(N)NC(=O)c1cc[c]cc1 + [H] | 112.9
- methoxycarbonyl: COC(=O)C(N)NC(=O)c1ccccc1 | COC(=O)C(N)NC(=O)c1cc[c]cc1 + [H] | 112.9
- hydroxy: NC(O)NC(=O)c1ccccc1 | NC(O)NC(=O)c1cc[c]cc1 + [H] | 112.9
- carboxy: NC(NC(=O)c1ccccc1)C(=O)O | NC(NC(=O)c1cc[c]cc1)C(=O)O + [H] | 113.0
- fluoro: NC(F)NC(=O)c1ccccc1 | NC(F)NC(=O)c1cc[c]cc1 + [H] | 113.0
- trifluoromethyl: NC(NC(=O)c1ccccc1)C(F)(F)F | NC(NC(=O)c1cc[c]cc1)C(F)(F)F + [H] | 113.0
- mercapto: NC(S)NC(=O)c1ccccc1 | NC(S)NC(=O)c1cc[c]cc1 + [H] | 113.0
- nitro: NC(NC(=O)c1ccccc1)[N+](=O)[O-] | NC(NC(=O)c1cc[c]cc1)[N+](=O)[O-] + [H] | 113.0
- methylsulfonyl: CS(=O)(=O)C(N)NC(=O)c1ccccc1 | CS(=O)(=O)C(N)NC(=O)c1cc[c]cc1 + [H] | 113.0
- bromo: NC(Br)NC(=O)c1ccccc1 | NC(Br)NC(=O)c1cc[c]cc1 + [H] | 113.0
- hydroxymethyl: NC(CO)NC(=O)c1ccccc1 | NC(CO)NC(=O)c1cc[c]cc1 + [H] | 113.1
- phenyl: NC(NC(=O)c1ccccc1)c1ccccc1 | NC(NC(=O)c1cc[c]cc1)c1ccccc1 + [H] | 113.1
- cyano: N#CC(N)NC(=O)c1ccccc1 | N#CC(N)NC(=O)c1cc[c]cc1 + [H] | 113.2
- chloro: NC(Cl)NC(=O)c1ccccc1 | NC(Cl)NC(=O)c1cc[c]cc1 + [H] | 113.5

- methylthio: CSCNC(=O)C(N)SC | [CH2]SC + CSC(N)C([NH])=O | 90.2
- tert-butyl: CSCNC(=O)C(N)C(C)(C)C | [CH2]SC + CC(C)(C)C(N)C([NH])=O | 90.5
- H: CSCNC(=O)CN | [CH2]SC + [NH]C(=O)CN | 90.7
- fluoro: CSCNC(=O)C(N)F | [CH2]SC + [NH]C(=O)C(N)F | 90.8
- phenyl: CSCNC(=O)C(N)c1ccccc1 | [CH2]SC + [NH]C(=O)C(N)c1ccccc1 | 90.9
- ethyl: CCC(N)C(=O)NCSC | CCC(N)C([NH])=O + [CH2]SC | 90.9
- bromo: CSCNC(=O)C(N)Br | [CH2]SC + [NH]C(=O)C(N)Br | 91.1
- ethynyl: C#CC(N)C(=O)NCSC | C#CC(N)C([NH])=O + [CH2]SC | 91.1
- isopropyl: CSCNC(=O)C(N)C(C)C | [CH2]SC + CC(C)C(N)C([NH])=O | 91.2
- chloro: CSCNC(=O)C(N)Cl | [CH2]SC + [NH]C(=O)C(N)Cl | 91.4
- methyl: CSCNC(=O)C(C)N | [CH2]SC + CC(N)C([NH])=O | 91.4
- nitro: CSCNC(=O)C(N)[N+](=O)[O-] | [CH2]SC + [NH]C(=O)C(N)[N+](=O)[O-] | 91.5
- cyclopropyl: CSCNC(=O)C(N)C1CC1 | [CH2]SC + [NH]C(=O)C(N)C1CC1 | 91.7
- carbamoyl: CSCNC(=O)C(N)C(N)=O | [CH2]SC + [NH]C(=O)C(N)C(N)=O | 91.7
- trifluoromethyl: CSCNC(=O)C(N)C(F)(F)F | [CH2]SC + [NH]C(=O)C(N)C(F)(F)F | 91.8
- cyano: CSCNC(=O)C(N)C#N | [CH2]SC + N#CC(N)C([NH])=O | 92.0
- aminomethyl: CSCNC(=O)C(N)CN | [CH2]SC + [NH]C(=O)C(N)CN | 92.1
- methoxy: COC(N)C(=O)NCSC | COC(N)C([NH])=O + [CH2]SC | 92.2
- mercapto: CSCNC(=O)C(N)S | [CH2]SC + [NH]C(=O)C(N)S | 92.2
- hydroxymethyl: CSCNC(=O)C(N)CO | [CH2]SC + [NH]C(=O)C(N)CO | 92.3
- carboxy: CSCNC(=O)C(N)C(=O)O | [CH2]SC + [NH]C(=O)C(N)C(=O)O | 92.3
- acetyl: CSCNC(=O)C(N)C(C)=O | [CH2]SC + CC(=O)C(N)C([NH])=O | 92.4
- acetamido: CSCNC(=O)C(N)NC(C)=O | [CH2]SC + CC(=O)NC(N)C([NH])=O | 92.4
- vinyl: C=CC(N)C(=O)NCSC | C=CC(N)C([NH])=O + [CH2]SC | 92.4
- dimethylamino: CSCNC(=O)C(N)N(C)C | [CH2]SC + CN(C)C(N)C([NH])=O | 92.5
- amino: CSCNC(=O)C(N)N | [CH2]SC + [NH]C(=O)C(N)N | 92.6
- fluoromethyl: CSCNC(=O)C(N)CF | [CH2]SC + [NH]C(=O)C(N)CF | 92.7
- acetoxy: CSCNC(=O)C(N)OC(C)=O | [CH2]SC + CC(=O)OC(N)C([NH])=O | 92.7
- methoxycarbonyl: COC(=O)C(N)C(=O)NCSC | COC(=O)C(N)C([NH])=O + [CH2]SC | 92.9
- hydroxy: CSCNC(=O)C(N)O | [CH2]SC + [NH]C(=O)C(N)O | 93.2
- methylsulfonyl: CSCNC(=O)C(N)S(C)(=O)=O | [CH2]SC + CS(=O)(=O)C(N)C([NH])=O | 93.2
- benzyl: CSCNC(=O)C(N)Cc1ccccc1 | [CH2]SC + [NH]C(=O)C(N)Cc1ccccc1 | 93.3
- formyl: CSCNC(=O)C(N)C=O | [CH2]SC + [NH]C(=O)C(N)C=O | 94.5